Reaction energies (computed, isolated molecules, 298.15 K, from a machine-learned potential, ±3 kJ/mol)

{"reaction": "CC(C)(C)CSCCO + hydrogen peroxide (OO) -> CC(C)(C)CS(=O)CCO + water (O)", "type": "oxidation of the sulfur atom with hydrogen peroxide", "reaction_enthalpy_kj_per_mol": -221}
{"reaction": "CC(C)(C)CSCCO + chlorine (ClCl) -> CC(C)(C)CSCC(O)Cl + hydrogen chloride (Cl)", "type": "chlorination of a saturated carbon", "reaction_enthalpy_kj_per_mol": -142}
{"reaction": "CC(C)(C)CSCCO + chlorine (ClCl) -> CC(C)(C)C(Cl)SCCO + hydrogen chloride (Cl)", "type": "chlorination of a saturated carbon", "reaction_enthalpy_kj_per_mol": -122}
{"reaction": "CC(C)(C)CSCCO + methane (C) -> ethane (CC) + CC(C)CSCCO", "type": "exchange of groups with methane", "reaction_enthalpy_kj_per_mol": 22}
{"reaction": "CC(C)(C)CSCCl + water (O) -> CC(C)(C)CSCO + hydrogen chloride (Cl)", "type": "exchange of chlorine for hydroxyl", "reaction_enthalpy_kj_per_mol": 14}
{"reaction": "CC(C)(C)CSCCl + chlorine (ClCl) -> CC(C)(C)C(Cl)SCCl + hydrogen chloride (Cl)", "type": "chlorination of a saturated carbon", "reaction_enthalpy_kj_per_mol": -123}
{"reaction": "CC(C)(C)CSCCl + methane (C) -> isobutane (CC(C)C) + CCSCCl", "type": "exchange of groups with methane", "reaction_enthalpy_kj_per_mol": 21}
{"reaction": "CC(C)(C)CSCCl + hydrogen peroxide (OO) -> CC(C)(C)CS(=O)CCl + water (O)", "type": "oxidation of the sulfur atom with hydrogen peroxide", "reaction_enthalpy_kj_per_mol": -208}